Computed proton affinities of CSC1CCC(S)CC1 (isolated molecules, 298.15 K, ±0.5 kcal/mol)

ion formed: atom; proton affinity (kcal/mol)
CSC1CCC([SH2+])CC1: S; 195.8